## Calculated reaction enthalpies from bond strengths (isolated molecules, 298.15 K, bond dissociation enthalpies in kJ/mol, ±3 kJ/mol)

Sc1cccc(CCc2ccccc2)c1 + bromine, BrBr → Sc1cccc(Br)c1 + BrCCc1ccccc1; broken C-C in Sc1cccc(CCc2ccccc2)c1 438.1, Br-Br in bromine, BrBr 192.5; formed C-Br in Sc1cccc(Br)c1 342.2, C-Br in BrCCc1ccccc1 300.5; ΔH 630.6 - 642.7 = -12.1 kJ/mol

CSCCCCCCc1ccccc1 + methane, C → CCCCCCSC + toluene, Cc1ccccc1; broken C-C in CSCCCCCCc1ccccc1 325.6, C-H in methane, C 438.0; formed C-C in CCCCCCSC 374.0, C-H in toluene, Cc1ccccc1 374.7; ΔH 763.6 - 748.7 = 14.9 kJ/mol

BrC1COC(C2CC2)C1 + hydrogen peroxide, OO → OC1CC(Br)CO1 + hydroxycyclopropane, OC1CC1; broken C-C in BrC1COC(C2CC2)C1 400.9, O-O in hydrogen peroxide, OO 209.5; formed C-O in OC1CC(Br)CO1 413.5, C-O in hydroxycyclopropane, OC1CC1 429.6; ΔH 610.4 - 843.1 = -232.7 kJ/mol

CS(=O)(=O)CCCCOS(=O)(=O)O + hydrogen peroxide, OO → O=S(=O)(O)OCO + CS(=O)(=O)CCCO; broken C-C in CS(=O)(=O)CCCCOS(=O)(=O)O 415.3, O-O in hydrogen peroxide, OO 209.5; formed C-O in O=S(=O)(O)OCO 429.3, C-O in CS(=O)(=O)CCCO 404.5; ΔH 624.8 - 833.8 = -209.0 kJ/mol

CN(C)c1nc(-c2ccccc2)c[nH]1 + chloromethane, CCl → trimethylamine, CN(C)C + Clc1nc(-c2ccccc2)c[nH]1; broken N-C in CN(C)c1nc(-c2ccccc2)c[nH]1 428.9, C-Cl in chloromethane, CCl 349.7; formed N-C in trimethylamine, CN(C)C 329.9, C-Cl in Clc1nc(-c2ccccc2)c[nH]1 414.3; ΔH 778.6 - 744.2 = 34.4 kJ/mol

CSCC(=O)c1cccc(C(C)=O)c1 + hydrogen, [H][H] → methane, C + CSCC(=O)c1cccc(C=O)c1; broken C-C in CSCC(=O)c1cccc(C(C)=O)c1 358.0, H-H in hydrogen, [H][H] 435.4; formed C-H in methane, C 438.0, C-H in CSCC(=O)c1cccc(C=O)c1 381.4; ΔH 793.4 - 819.4 = -26.0 kJ/mol